# Reaction enthalpies from bond strengths, calculated (gas phase, 298.15 K, bond dissociation enthalpies in kcal/mol, ±0.5 kcal/mol)

COC(=O)CC=CCSC + [H][H] → CSCC=CCC(=O)O + C; broken O-C in COC(=O)CC=CCSC 87.5, H-H in [H][H] 104.1; formed O-H in CSCC=CCC(=O)O 109.5, C-H in C 104.7; ΔH 191.6 - 214.2 = -22.6 kcal/mol

COc1ncc(F)cn1 + Cl → Fc1cnc(Cl)nc1 + CO; broken C-O in COc1ncc(F)cn1 107.4, Cl-H in Cl 103.0; formed C-Cl in Fc1cnc(Cl)nc1 93.6, O-H in CO 104.7; ΔH 210.4 - 198.3 = 12.1 kcal/mol